Tautomers (computed, isolated molecules, 298.15 K, from a machine-learned potential, ±2 kJ/mol)

tautomer A	tautomer B	ΔH (A to B) (kJ/mol)	ΔG (A to B) (kJ/mol)
N=C(O)c1cc(C=O)no1	NC(=O)c1cc(C=O)no1	-59.6	-61.4
N=C(O)c1cc(Cc2ccccc2)no1	NC(=O)c1cc(Cc2ccccc2)no1	-50.7	-52.8